# Computed bond strengths (gas phase, 298.15 K, ±0.7 kcal/mol)

## COC1(CC(F)c2nnns2)CCC(C(C)=O)CC1

bond: radicals formed | bond dissociation enthalpy (kcal/mol)
- C-C: COC1(CC(F)c2nnns2)CC[CH]CC1 + C[C]=O | 82.4
- C-C: [CH2]C1(OC)CCC(C(C)=O)CC1 + F[CH]c1nnns1 | 82.7
- C-O: [CH3] + CC(=O)C1CCC([O])(CC(F)c2nnns2)CC1 | 83.2
- C-C: COC1(CC(F)c2nnns2)CCC([C]=O)CC1 + [CH3] | 83.9
- C-O: C[O] + CC(=O)C1CC[C](CC(F)c2nnns2)CC1 | 86.1
- C-H: COC1(C[C](F)c2nnns2)CCC(C(C)=O)CC1 + [H] | 86.7
- C-C: CO[C]1CCC(C(C)=O)CC1 + [CH2]C(F)c1nnns1 | 88.6
- C-H: COC1(CC(F)c2nnns2)CC[C](C(C)=O)CC1 + [H] | 88.8
- C-H: [CH2]OC1(CC(F)c2nnns2)CCC(C(C)=O)CC1 + [H] | 96.1
- C-H: [CH2]C(=O)C1CCC(CC(F)c2nnns2)(OC)CC1 + [H] | 97.7
- C-H: COC1(CC(F)c2nnns2)[CH]CC(C(C)=O)CC1 + [H] | 99.2
- C-H: COC1(CC(F)c2nnns2)C[CH]C(C(C)=O)CC1 + [H] | 100.1
- C-H: COC1([CH]C(F)c2nnns2)CCC(C(C)=O)CC1 + [H] | 100.3
- C-F: COC1(C[CH]c2nnns2)CCC(C(C)=O)CC1 + [F] | 100.9
- C-C: COC1(C[CH]F)CCC(C(C)=O)CC1 + [c]1nnns1 | 108.2

## COC1(CF)CCOC1C(C)(C)C

- C-C: COC1(CF)[CH]OCC1 + C[C](C)C | 78.0
- C-O: [CH3] + CC(C)(C)C1OCCC1([O])CF | 78.2
- C-O: C[O] + CC(C)(C)C1OCC[C]1CF | 79.9
- C-C: CO[C]1CCOC1C(C)(C)C + [CH2]F | 83.3
- C-C: COC1(CF)CCOC1[C](C)C + [CH3] | 83.9
- C-H: COC1(CF)CCO[C]1C(C)(C)C + [H] | 90.0
- C-H: COC1(CF)C[CH]OC1C(C)(C)C + [H] | 93.6
- C-H: [CH2]OC1(CF)CCOC1C(C)(C)C + [H] | 96.0
- C-H: COC1(CF)[CH]COC1C(C)(C)C + [H] | 98.0
- C-H: COC1([CH]F)CCOC1C(C)(C)C + [H] | 98.9
- C-H: [CH2]C(C)(C)C1OCCC1(CF)OC + [H] | 101.3
- C-F: [CH2]C1(OC)CCOC1C(C)(C)C + [F] | 111.0

## COC1(Cl)CC(NCc2nocc2C(F)F)CC1CCO

- C-N: COC1(Cl)CC([NH])CC1CCO + [CH2]c1nocc1C(F)F | 76.9
- C-O: [CH3] + [O]C1(Cl)CC(NCc2nocc2C(F)F)CC1CCO | 83.0
- C-N: COC1(Cl)C[CH]CC1CCO + [NH]Cc1nocc1C(F)F | 84.1
- C-H: COC1(Cl)CC(N[CH]c2nocc2C(F)F)CC1CCO + [H] | 85.6
- C-Cl: CO[C]1CC(NCc2nocc2C(F)F)CC1CCO + [Cl] | 85.8
- C-C: COC1(Cl)[CH]CC(NCc2nocc2C(F)F)C1 + [CH2]CO | 88.6
- C-C: [CH2]C1CC(NCc2nocc2C(F)F)CC1(Cl)OC + [CH2]O | 88.8
- C-O: C[O] + OCCC1CC(NCc2nocc2C(F)F)C[C]1Cl | 89.4
- C-H: COC1(Cl)C[C](NCc2nocc2C(F)F)CC1CCO + [H] | 92.8
- C-H: COC1(Cl)CC(NCc2nocc2C(F)F)C[C]1CCO + [H] | 94.7
- C-O: [CH2]CC1CC(NCc2nocc2C(F)F)CC1(Cl)OC + [OH] | 96.6
- N-H: COC1(Cl)CC([N]Cc2nocc2C(F)F)CC1CCO + [H] | 97.2
- C-H: COC1(Cl)CC(NCc2nocc2C(F)F)CC1C[CH]O + [H] | 97.4
- C-H: COC1(Cl)[CH]C(NCc2nocc2C(F)F)CC1CCO + [H] | 98.0
- C-H: [CH2]OC1(Cl)CC(NCc2nocc2C(F)F)CC1CCO + [H] | 99.7
- C-H: COC1(Cl)CC(NCc2nocc2[C](F)F)CC1CCO + [H] | 99.9
- C-H: COC1(Cl)CC(NCc2nocc2C(F)F)[CH]C1CCO + [H] | 100.0
- C-H: COC1(Cl)CC(NCc2nocc2C(F)F)CC1[CH]CO + [H] | 101.5
- O-H: COC1(Cl)CC(NCc2nocc2C(F)F)CC1CC[O] + [H] | 106.2
- C-C: [CH2]NC1CC(CCO)C(Cl)(OC)C1 + FC(F)c1[c]noc1 | 106.7
- C-F: COC1(Cl)CC(NCc2nocc2[CH]F)CC1CCO + [F] | 112.4
- C-C: COC1(Cl)CC(NCc2[c]con2)CC1CCO + F[CH]F | 115.9
- C-H: COC1(Cl)CC(NCc2no[c]c2C(F)F)CC1CCO + [H] | 121.2